Computed reaction thermochemistry (gas phase, 298.15 K, from a machine-learned potential, ±0.6 kcal/mol)

| reaction | type | reaction enthalpy (kcal/mol) | ΔG (kcal/mol) |
| --- | --- | --- | --- |
| COC1(F)CCC1(O)O = COC1(F)CC=C1O + O | loss of water | 21.2 | 9.4 |
| COC1(F)CCC1(O)O + [H][H] = CCC(F)(OC)C(O)O | opening of the four-membered ring with hydrogen | -28.4 | -20.9 |
| COC1(F)CCC1(O)O + [H][H] = COC(C)(F)C(C)(O)O | opening of the four-membered ring with hydrogen | -35.4 | -27.4 |
| COC1(F)CCC1(O)O + ClCl = COC1(F)CC(Cl)C1(O)O + Cl | chlorination of a saturated carbon | -28.8 | -28.2 |
| O=C(C=CCBr)CO + ClCl = O=C(C=CCBr)C(O)Cl + Cl | chlorination of a saturated carbon | -31.4 | -30.6 |
| O=C(C=CCBr)CO + C = C=CCBr + CC(=O)CO | exchange of groups with methane | 4.5 | 1.9 |
| O=C(C=CCBr)CO + O = O=C(CO)CC(O)CBr | addition of water to the C=C bond | -12.0 | -0.5 |
| O=C(C=CCBr)CO + Cl = O=C(C=CCCl)CO + Br | exchange of bromine for chlorine | 2.1 | 2.1 |